**Conformers (computed, gas phase, atoms numbered as in the SMILES, hydrogens last, from a machine-learned potential, ±0.4 kJ/mol)**

CC(=O)NCC(C)(C)Cl:

conformer: shape, ΔE (kJ/mol)
1: C1-C2-N4-C5 175°; C2-N4-C5-C6 -99°; N4-C5-C6-C7 -178°, 0.0
2: C1-C2-N4-C5 -179°; C2-N4-C5-C6 101°; N4-C5-C6-C7 178°, 0.7
3: C1-C2-N4-C5 -178°; C2-N4-C5-C6 -100°; N4-C5-C6-C7 65°, 8.0
4: C1-C2-N4-C5 -178°; C2-N4-C5-C6 115°; N4-C5-C6-C7 -176°, 14.7
5: C1-C2-N4-C5 -9°; C2-N4-C5-C6 -105°; N4-C5-C6-C7 57°, 16.6

COC(=O)C1=C[C@H](c2ccc(Cl)cc2)C1:

1: C1-O2-C3-O4 0°; O2-C3-C5-C6 0°; C6-C7-C8-C9 -42°, 0.0
2: C1-O2-C3-O4 0°; O2-C3-C5-C6 -178°; C6-C7-C8-C9 -38°, 0.8

NC(=O)N1C[C@H](c2ccccc2)CC1=O:

1: H16-N1-C2-O3 175°; N1-C2-N4-C5 -180°; C5-C6-C7-C8 -60°; hydrogen bond N1-H···O15 1.92 Å, 0.0
2: H16-N1-C2-O3 -5°; N1-C2-N4-C5 180°; C5-C6-C7-C8 -33°; hydrogen bond N1-H···O15 1.91 Å, 1.8
3: H16-N1-C2-O3 5°; N1-C2-N4-C5 -180°; C5-C6-C7-C8 34°; hydrogen bond N1-H···O15 1.92 Å, 2.6

N[C@H](CCc1ccccc1)C[N+](=O)[O-]:

1: H15-N1-C2-C3 -77°; N1-C2-C3-C4 57°; C2-C3-C4-C5 56°; C3-C4-C5-C6 64°; N1-C2-C11-N12 -75°; hydrogen bond N1-H···O14 2.25 Å, 0.0
2: H15-N1-C2-C3 70°; N1-C2-C3-C4 175°; C2-C3-C4-C5 -52°; C3-C4-C5-C6 123°; N1-C2-C11-N12 71°, 0.2
3: H15-N1-C2-C3 -50°; N1-C2-C3-C4 173°; C2-C3-C4-C5 -178°; C3-C4-C5-C6 -85°; N1-C2-C11-N12 79°; hydrogen bond N1-H···O13 2.28 Å, 1.2
4: H15-N1-C2-C3 61°; N1-C2-C3-C4 64°; C2-C3-C4-C5 61°; C3-C4-C5-C6 -106°; N1-C2-C11-N12 79°, 1.2
5: H15-N1-C2-C3 65°; N1-C2-C3-C4 63°; C2-C3-C4-C5 62°; C3-C4-C5-C6 74°; N1-C2-C11-N12 -174°, 1.6

C=Cc1ccnc2c1[C@H](C(=O)[C@]1(C(C)(C)C)CCN[C@@H]1C)CO2:

1: C1-C2-C3-C4 -22°; C8-C9-C10-O11 -5°; C9-C10-C12-C13 136°; C10-C12-C13-C14 68°, 0.0
2: C1-C2-C3-C4 23°; C8-C9-C10-O11 15°; C9-C10-C12-C13 121°; C10-C12-C13-C14 72°, 6.5
3: C1-C2-C3-C4 -36°; C8-C9-C10-O11 -68°; C9-C10-C12-C13 100°; C10-C12-C13-C14 71°, 7.6
4: C1-C2-C3-C4 -6°; C8-C9-C10-O11 -27°; C9-C10-C12-C13 -146°; C10-C12-C13-C14 47°, 10.0
5: C1-C2-C3-C4 24°; C8-C9-C10-O11 18°; C9-C10-C12-C13 -57°; C10-C12-C13-C14 79°, 12.0